Calculated positions (bohr), relaxed molecules. Atoms in the order of the SMILES, hydrogens last

22
C6H11NO4
N 1.415 0.550 -3.029
C 3.642 1.572 -1.736
C 2.947 2.922 0.720
C 2.232 1.142 2.820
O 3.584 0.647 4.555
O -0.027 -0.194 2.673
C -2.191 0.687 1.556
O -2.502 2.830 0.894
C -4.108 -1.402 1.410
C -3.065 -3.795 0.191
O -2.300 -3.390 -2.325
H 0.190 1.967 -3.424
H 1.944 -0.195 -4.710
H 4.926 0.011 -1.336
H 4.672 2.930 -2.902
H 4.604 3.919 1.411
H 1.437 4.272 0.382
H -4.705 -1.823 3.341
H -5.716 -0.684 0.354
H -1.521 -4.541 1.340
H -4.558 -5.210 0.138
H -0.891 -2.213 -2.324

Bonds of each atom but hydrogen, with their lengths:
N1: C2 2.771, H12 1.914, H13 1.913
C2: N1 2.771, C3 2.887, H14 2.060, H15 2.065
C3: C2 2.887, C4 2.844, H16 2.054, H17 2.053
C4: C3 2.844, O5 2.255, O6 2.629
O5: C4 2.255
O6: C4 2.629, C7 2.590
C7: O6 2.590, O8 2.264, C9 2.839
O8: C7 2.264
C9: C7 2.839, C10 2.881, H18 2.065, H19 2.053
C10: C9 2.881, O11 2.661, H20 2.064, H21 2.058
O11: C10 2.661, H22 1.836

Double bonds: C4=O5, C7=O8

SMILES: NCCC(=O)OC(=O)CCO

---

16
C7H8O
C 5.187 -0.803 -3.085
C 3.068 0.331 -1.729
C 1.316 1.276 -0.618
C -0.834 2.358 0.752
C -2.910 0.440 1.186
C -2.376 -1.892 2.720
C -5.142 0.826 0.179
O -7.130 1.180 -0.709
H 6.606 0.616 -3.534
H 6.082 -2.263 -1.947
H 4.553 -1.659 -4.844
H -1.565 3.979 -0.288
H -0.180 3.066 2.578
H -0.792 -2.925 1.900
H -1.877 -1.385 4.655
H -4.002 -3.145 2.785

Bonds of each atom but hydrogen, with their lengths:
C1: C2 2.760, H9 2.056, H10 2.056, H11 2.056
C2: C1 2.760, C3 2.280
C3: C2 2.280, C4 2.769
C4: C3 2.769, C5 2.860, H12 2.060, H13 2.065
C5: C4 2.860, C6 2.842, C7 2.479
C6: C5 2.842, H14 2.061, H15 2.062, H16 2.054
C7: C5 2.479, O8 2.206
O8: C7 2.206

Double bonds: C5=C7, C7=O8
Triple bond: C2#C3

SMILES: CC#CCC(C)=C=O